**Calculated geometry (gas phase, Å, at the energy minimum)**

38
C12H21N3O2
N -2.77 -0.42 -0.34
H -3.59 0.73 -4.05
N 1.80 0.58 0.52
H -2.60 -2.74 0.60
C -1.71 -0.81 0.60
H 1.26 1.27 -1.39
H 3.94 1.61 -1.75
H -3.14 1.64 -0.18
H 3.05 2.71 -0.69
H -1.43 -2.57 2.76
H -4.02 -0.39 -2.65
H 4.57 0.20 0.16
C -0.51 -0.02 0.07
C 0.62 0.25 1.05
H 0.54 -1.71 2.32
N -1.08 1.27 -0.35
H -1.96 -0.43 1.59
H -2.67 -1.01 -1.16
C 4.07 1.15 0.40
C -3.47 0.47 -3.01
C -2.49 0.96 -0.74
C 2.10 0.79 -0.90
C -0.91 -2.90 1.86
H -1.06 -2.67 -0.26
H -0.11 -0.54 -0.81
C -2.70 1.21 -2.21
C 2.94 0.90 1.39
H -1.12 1.86 0.48
H 3.13 0.09 2.08
H -0.98 -3.99 1.83
C 3.35 1.67 -0.84
H -2.19 2.08 -2.59
C -1.59 -2.33 0.63
O 0.47 -2.60 1.95
O 0.44 0.20 2.27
H 4.82 1.84 0.78
H 2.71 1.79 1.98
H 2.32 -0.16 -1.39

Structure: C=C[C@H]1N[C@@H](CCO)[C@H](C(=O)N2CCCC2)N1

26
C8H16OS
C 1.36 -1.08 0.98
H 0.36 -2.29 -1.29
H 1.55 -2.00 1.53
C -0.08 -1.08 0.47
H 1.28 -0.31 -1.69
C -1.04 -1.16 1.66
C -0.41 0.19 -0.35
H 2.08 -1.02 0.17
C -0.33 1.51 0.45
O 1.19 1.68 -1.30
C -0.30 -2.30 -0.42
H -0.11 -3.22 0.14
C 0.32 2.47 -0.54
H 1.55 -0.25 1.66
H 0.33 1.41 1.30
H -1.33 -2.34 -0.78
H -1.43 0.07 -0.72
C 0.51 0.45 -1.55
H -0.87 -2.08 2.22
H 0.91 3.26 -0.08
H -0.06 0.53 -2.48
H -0.90 -0.32 2.34
H -2.08 -1.16 1.32
S -1.01 3.26 -1.54
H -1.30 1.85 0.80
H -0.18 3.94 -2.34

Structure: CC(C)(C)[C@@H]1CO[C@@H](S)C1

26
C8H16OS
H 1.04 -1.45 -2.16
H -2.31 -1.58 -0.56
H 1.14 -2.13 0.83
H 0.61 0.25 -2.04
C 0.88 -0.63 -1.46
H -1.82 -0.44 -1.82
H -1.35 -2.14 -1.93
H 0.76 2.56 2.35
H 1.62 3.99 0.39
H -0.58 1.64 -0.97
H 1.65 0.18 1.04
C -0.50 0.08 0.57
H -0.56 -2.60 0.99
H -1.27 -0.31 1.24
H 1.83 -0.43 -0.97
H -2.12 1.43 -0.10
C -0.21 -1.02 -0.47
C 0.69 0.55 1.43
H 0.38 -3.10 -0.42
S 1.91 2.69 0.24
C 0.62 2.08 1.38
C -1.04 1.40 -0.00
C 0.21 -2.28 0.28
C -1.50 -1.31 -1.24
H 0.60 0.20 2.45
O -0.68 2.39 0.95

Structure: CC(C)(C)[C@@H]1CO[C@H](S)C1

30
C14H16
C 0.30 -1.65 -1.37
H -3.76 2.13 -1.28
C 1.42 1.99 1.83
C -1.78 1.02 0.23
C -0.65 -0.93 -1.90
C 1.01 0.87 2.54
H -3.96 0.72 -2.46
H 0.94 -1.28 2.59
H 3.20 -2.00 -0.10
C 2.31 0.56 0.11
H -0.42 -0.29 -2.75
C 2.18 -1.95 0.27
C -3.46 1.14 -1.60
H -2.15 2.01 0.49
C 1.25 -0.41 2.03
C 1.25 -2.38 -0.84
H 2.11 -2.68 1.08
C 2.07 1.83 0.61
H 2.39 2.70 0.05
H 2.81 0.43 -0.84
H 1.40 -3.38 -1.23
H -2.17 -1.61 -0.57
H 1.24 2.98 2.22
H 0.51 0.98 3.49
H -2.74 -1.24 -2.20
C 1.91 -0.58 0.82
C -2.50 0.47 -0.96
H -1.90 0.37 1.09
C -2.08 -0.91 -1.40
H -0.71 1.09 0.04

Structure: C=C(C)CC=C=CCc1ccccc1

42
C17H23NO
C 2.68 0.48 -2.63
H 3.45 -1.51 -2.66
H -0.52 -3.14 -1.86
H -1.65 0.76 0.54
C -0.56 1.31 5.15
C 0.37 -1.34 -1.00
H 3.34 0.80 -1.82
H -2.25 0.74 -1.47
C 2.48 -1.02 -2.53
H -3.77 0.60 4.36
C 1.40 1.30 -2.57
H 1.12 1.07 3.81
H 0.17 -1.80 -0.03
C -2.10 0.41 3.03
C 1.88 -1.50 -1.21
H 2.40 -1.02 -0.38
H 1.45 1.35 -0.42
H 1.64 2.34 -2.80
H 1.87 -1.36 -3.38
H -2.40 1.43 6.24
H -2.71 0.02 2.22
H 3.20 0.71 -3.56
H -2.35 -1.71 -0.98
C -1.46 0.08 -1.82
C -1.93 1.18 5.30
C -0.23 0.11 -0.89
C -0.72 0.55 2.87
C -2.70 0.72 4.24
C -1.86 -1.39 -1.91
O 1.17 -0.09 1.59
C -0.01 0.23 1.59
H -0.12 -1.91 -3.04
H 0.72 0.97 -3.36
C 0.05 0.99 3.94
H 2.08 -2.57 -1.12
H 0.08 2.18 -1.12
C 0.70 1.29 -1.21
H -2.53 -1.60 -2.74
H -1.17 0.42 -2.81
H 0.05 1.67 5.98
N -0.76 0.30 0.47
C -0.50 -2.07 -2.03

Structure: O=C(N[C@@]12CCCCC[C@@H]1CCC2)c1ccccc1

42
C17H23NO
C -0.69 1.06 2.33
H -0.03 -2.18 3.44
H 0.93 -0.73 3.65
N 0.18 0.24 -0.34
C 1.22 0.66 0.60
H 2.67 -0.22 1.83
H -1.68 -0.56 3.32
C -1.67 0.45 -1.88
H -0.06 -0.74 -0.37
C 2.78 -1.03 -0.15
H 0.56 2.53 1.42
H 1.86 -2.48 2.04
C 0.66 1.50 1.75
H -2.34 -2.32 -3.72
H -1.48 1.44 1.68
H -4.42 -1.06 -4.14
H 2.98 1.86 0.56
H 2.72 0.20 -1.95
H -0.58 -1.36 -2.30
H 1.42 1.49 2.54
C -3.66 -0.64 -3.51
H 4.14 0.48 -0.98
H -2.94 2.15 -1.70
H 2.19 -1.72 -0.76
C -2.84 1.17 -2.14
C -2.49 -1.35 -3.27
C -1.50 -0.81 -2.45
C 2.33 1.38 -0.17
C -0.64 1.10 -1.00
H 1.92 2.16 -0.81
C 3.08 0.28 -0.92
C -0.92 -0.45 2.54
H -4.74 1.18 -3.13
H -1.35 -0.89 1.64
C 1.97 -0.59 1.08
H -0.81 1.57 3.28
O -0.58 2.31 -0.88
C -3.83 0.62 -2.94
H 3.68 -1.56 0.15
C 1.16 -1.70 1.73
C 0.31 -1.28 2.93
H 0.51 -2.19 0.99

Structure: O=C(N[C@@]12CCCCC[C@H]1CCC2)c1ccccc1